## Computed interaction energies (gas phase, molecules kept rigid in the shapes that they have in contact, zero with the same shapes far apart, ±0.1 kcal/mol)

### CCO and FF, O···F

| distance (Å) | interaction energy (kcal/mol) |
| --- | --- |
| 2.19 | -0.1 |
| 2.39 | -1.5 |
| 2.59 | -1.8 |
| 2.79 | -1.7 |
| 2.99 | -1.4 |
| 3.29 | -1.0 |
| 3.59 | -0.7 |
| 4.09 | -0.4 |
| 4.59 | -0.2 |
| 5.59 | -0.1 |
| 6.59 | 0.0 |
| 8.59 | 0.0 |

### NS(=O)(=O)C[SiH3] and CS, H···S

| distance (Å) | interaction energy (kcal/mol) |
| --- | --- |
| 2.06 | -3.2 |
| 2.26 | -6.0 |
| 2.46 | -6.6 |
| 2.66 | -6.3 |
| 2.86 | -5.5 |
| 3.16 | -4.3 |
| 3.46 | -3.2 |
| 3.96 | -2.0 |
| 4.46 | -1.3 |
| 5.46 | -0.6 |
| 6.46 | -0.3 |
| 8.46 | -0.1 |

### OCCC=S and Cl, O···Cl

| distance (Å) | interaction energy (kcal/mol) |
| --- | --- |
| 2.74 | -2.0 |
| 2.94 | -5.5 |
| 3.14 | -6.3 |
| 3.34 | -5.9 |
| 3.54 | -5.0 |
| 3.84 | -3.7 |
| 4.14 | -2.6 |
| 4.64 | -1.4 |
| 5.14 | -0.8 |
| 6.14 | -0.3 |
| 7.14 | -0.1 |
| 9.14 | 0.0 |

### Cc1ccon1 and Fc1ccccc1, C···C

| distance (Å) | interaction energy (kcal/mol) |
| --- | --- |
| 2.98 | -1.6 |
| 3.18 | -3.4 |
| 3.38 | -3.9 |
| 3.58 | -3.7 |
| 3.78 | -3.2 |
| 4.08 | -2.5 |
| 4.38 | -1.8 |
| 4.88 | -1.1 |
| 5.38 | -0.7 |
| 6.38 | -0.3 |
| 7.38 | -0.2 |
| 9.38 | -0.1 |

### O=C=C(O)CF and CO, H···O

| distance (Å) | interaction energy (kcal/mol) |
| --- | --- |
| 1.40 | -3.7 |
| 1.60 | -9.7 |
| 1.80 | -10.9 |
| 2.00 | -10.3 |
| 2.20 | -8.9 |
| 2.50 | -6.7 |
| 2.80 | -4.9 |
| 3.30 | -2.9 |
| 3.80 | -1.7 |
| 4.80 | -0.6 |
| 5.80 | -0.3 |
| 7.80 | -0.1 |

### C1CCOC1 and Nc1ccccc1, O···H

| distance (Å) | interaction energy (kcal/mol) |
| --- | --- |
| 1.62 | -2.3 |
| 1.82 | -5.2 |
| 2.02 | -5.9 |
| 2.22 | -5.6 |
| 2.42 | -4.9 |
| 2.72 | -3.8 |
| 3.02 | -2.9 |
| 3.52 | -1.8 |
| 4.02 | -1.2 |
| 5.02 | -0.5 |
| 6.02 | -0.3 |
| 8.02 | -0.1 |